# Calculated bond lengths and angles (isolated molecules, atoms numbered as in the SMILES, hydrogens last)

## OCCc1nc(Cl)nn1C[C@H]1[C@H]2CCCS[C@H]2CO[C@@H]1NO

bond: length (Å)
O1-C2: 1.414
C2-C3: 1.527
C3-C4: 1.489
C4:N5: 1.328
N5:C6: 1.346
C6-Cl7: 1.703
C6:N8: 1.317
N8:N9: 1.359
N9-C10: 1.449
C10-C11: 1.527
C11-C12: 1.534
C12-C13: 1.535
C13-C14: 1.524
C14-C15: 1.519
C15-S16: 1.805
S16-C17: 1.809
C17-C18: 1.544
C18-O19: 1.420
O19-C20: 1.429
C20-N21: 1.439
N21-O22: 1.426
N9:C4: 1.346
C20-C11: 1.529
C17-C12: 1.539
O1-H23: 0.964
C2-H24: 1.090
C2-H25: 1.090
C3-H26: 1.089
C3-H27: 1.091
C10-H28: 1.090
C10-H29: 1.087
C11-H30: 1.095
C12-H31: 1.094
C13-H32: 1.092
C13-H33: 1.090
C14-H34: 1.092
C14-H35: 1.092
C15-H36: 1.092
C15-H37: 1.089
C17-H38: 1.092
C18-H39: 1.086
C18-H40: 1.096
C20-H41: 1.089
N21-H42: 1.017
O22-H43: 0.969

angle: value (degrees)
O1-C2-C3: 111.7
C2-C3-C4: 112.9
C3-C4-N5: 123.3
C3-C4-N9: 127.0
N5-C4-N9: 109.7
C4-N5-C6: 102.4
N5-C6-Cl7: 122.5
N5-C6-N8: 116.3
Cl7-C6-N8: 121.1
C6-N8-N9: 101.4
N8-N9-C10: 118.1
N8-N9-C4: 110.1
C10-N9-C4: 131.4
N9-C10-C11: 111.4

## OCCc1nc(Cl)nn1C[C@H]1[C@H]2CCCS[C@@H]2CO[C@H]1NO

bond: length (Å)
O1-C2: 1.407
C2-C3: 1.527
C3-C4: 1.490
C4:N5: 1.331
N5:C6: 1.348
C6-Cl7: 1.700
C6:N8: 1.315
N8:N9: 1.363
N9-C10: 1.458
C10-C11: 1.537
C11-C12: 1.541
C12-C13: 1.527
C13-C14: 1.526
C14-C15: 1.521
C15-S16: 1.808
S16-C17: 1.811
C17-C18: 1.522
C18-O19: 1.422
O19-C20: 1.406
C20-N21: 1.457
N21-O22: 1.435
N9:C4: 1.346
C20-C11: 1.530
C17-C12: 1.532
O1-H23: 0.965
C2-H24: 1.088
C2-H25: 1.094
C3-H26: 1.091
C3-H27: 1.094
C10-H28: 1.089
C10-H29: 1.088
C11-H30: 1.093
C12-H31: 1.098
C13-H32: 1.093
C13-H33: 1.091
C14-H34: 1.092
C14-H35: 1.092
C15-H36: 1.092
C15-H37: 1.089
C17-H38: 1.090
C18-H39: 1.097
C18-H40: 1.087
C20-H41: 1.098
N21-H42: 1.014
O22-H43: 0.959

angle: value (degrees)
O1-C2-C3: 112.3
C2-C3-C4: 111.3
C3-C4-N5: 123.7
C3-C4-N9: 126.6
N5-C4-N9: 109.7
C4-N5-C6: 102.7
N5-C6-Cl7: 122.7
N5-C6-N8: 115.9
Cl7-C6-N8: 121.4
C6-N8-N9: 102.0
N8-N9-C10: 118.7
N8-N9-C4: 109.8
C10-N9-C4: 131.4
N9-C10-C11: 118.5